Conformers, calculated (isolated molecules, atoms numbered as in the SMILES, hydrogens last, ±0.4 kJ/mol)

O=C(/C=C\F)OCc1ccccc1

conformer,shape,relative energy (kJ/mol)
1,O1-C2-C3-C4 -1°; O1-C2-O6-C7 -1°; C2-O6-C7-C8 -88°; O6-C7-C8-C9 -87°,0.0
2,O1-C2-C3-C4 177°; O1-C2-O6-C7 -3°; C2-O6-C7-C8 -83°; O6-C7-C8-C9 101°,0.1
3,O1-C2-C3-C4 174°; O1-C2-O6-C7 -1°; C2-O6-C7-C8 179°; O6-C7-C8-C9 -150°,2.2
4,O1-C2-C3-C4 0°; O1-C2-O6-C7 0°; C2-O6-C7-C8 180°; O6-C7-C8-C9 90°,2.5

N/C=C/[C@H](O)c1ccc(Cl)cc1

conformer,shape,relative energy (kJ/mol)
1,H13-N1-C2-C3 151°; C2-C3-C4-O5 -112°; C3-C4-O5-H18 45°; C3-C4-C6-C7 118°,0.0
2,H13-N1-C2-C3 -18°; C2-C3-C4-O5 -115°; C3-C4-O5-H18 44°; C3-C4-C6-C7 -58°,0.2
3,H13-N1-C2-C3 151°; C2-C3-C4-O5 128°; C3-C4-O5-H18 173°; C3-C4-C6-C7 -97°,3.9
4,H13-N1-C2-C3 -149°; C2-C3-C4-O5 -117°; C3-C4-O5-H18 -171°; C3-C4-C6-C7 77°,4.9
5,H13-N1-C2-C3 18°; C2-C3-C4-O5 -114°; C3-C4-O5-H18 -172°; C3-C4-C6-C7 -103°,5.7

N/C=C\[C@H](O)c1ccc(Cl)cc1

conformer,shape,relative energy (kJ/mol)
1,H13-N1-C2-C3 -24°; C2-C3-C4-O5 29°; C3-C4-O5-H18 -170°; C3-C4-C6-C7 -126°; hydrogen bond N1-H···O5 2.06 Å,0.0
2,H13-N1-C2-C3 -160°; C2-C3-C4-O5 50°; C3-C4-O5-H18 51°; C3-C4-C6-C7 -16°; hydrogen bond N1-H···O5 2.26 Å,1.5
3,H13-N1-C2-C3 -22°; C2-C3-C4-O5 53°; C3-C4-O5-H18 48°; C3-C4-C6-C7 -40°; hydrogen bond N1-H···O5 2.29 Å,1.7
4,H13-N1-C2-C3 153°; C2-C3-C4-O5 -133°; C3-C4-O5-H18 42°; C3-C4-C6-C7 -60°,4.7
5,H13-N1-C2-C3 -159°; C2-C3-C4-O5 -179°; C3-C4-O5-H18 -177°; C3-C4-C6-C7 -128°,6.1